Enthalpies of isomers (computed, isolated molecules, 298.15 K, machine-learned potential, ±0.009 eV):

C12H17FO4S

| isomer | enthalpy above the lowest of these (eV) |
| --- | --- |
| O=C(OCO)[C@H]1CS[C@@H]2C[C@H]3O[C@H](F)CC[C@H]3[C@@H]21 | 0.000 |
| O=C(OCO)[C@H]1CS[C@H]2C[C@H]3O[C@@H](F)CC[C@H]3[C@H]21 | 0.321 |
| O=C(OCO)[C@H]1CS[C@H]2C[C@H]3O[C@@H](F)CC[C@H]3[C@@H]21 | 0.383 |
| O=C(OCO)[C@H]1CS[C@H]2C[C@H]3O[C@H](F)CC[C@@H]3[C@@H]21 | 0.661 |

C10H14O3

| isomer | enthalpy above the lowest of these (eV) |
| --- | --- |
| C=CC[C@H](/C=C\OC(C)=O)OC=C | 0.000 |
| C=CC[C@H](/C=C/OC(C)=O)OC=C | 0.012 |

C7H13NS

| isomer | enthalpy above the lowest of these (eV) |
| --- | --- |
| C1C[C@H]2CSCC[C@@H]2N1 | 0.000 |
| C1C[C@H]2CSCC[C@H]2N1 | 0.034 |

C5H11NO

| isomer | enthalpy above the lowest of these (eV) |
| --- | --- |
| C/C=C/OCCN | 0.000 |
| C/C=C\OCCN | 0.037 |